Calculated dissociation curves (isolated molecules, molecules kept rigid in the shapes that they have in contact, zero with the same shapes far apart, machine-learned potential, ±0.1 kcal/mol)

C#CCC[SiH2]Br and tetrahydrofuran (C1CCOC1), Si···O:

distance (Å): energy (kcal/mol)
2.31: -3.9
2.51: -6.6
2.71: -7.2
2.91: -6.9
3.11: -6.1
3.41: -4.8
3.71: -3.6
4.21: -2.2
4.71: -1.4
5.71: -0.6
6.71: -0.3
8.71: -0.1

OCCP and uracil (O=c1cc[nH]c(=O)[nH]1), H···O:

1.43: -5.9
1.63: -12.1
1.83: -13.5
2.03: -12.8
2.23: -11.3
2.53: -8.8
2.83: -6.7
3.33: -4.3
3.83: -2.9
4.83: -1.5
5.83: -0.8
7.83: -0.3

N#CCN=C=S and acetone (CC(C)=O), S···C:

3.22: -6.5
3.42: -8.2
3.62: -8.6
3.82: -8.3
4.02: -7.8
4.32: -6.6
4.62: -5.5
5.12: -3.9
5.62: -2.7
6.62: -1.4
7.62: -0.8
9.62: -0.3

guanidinium (NC(N)=[NH2+]) and ethylene oxide (C1CO1), H···O:

1.53: -15.0
1.73: -19.6
1.93: -20.6
2.13: -20.0
2.33: -18.6
2.63: -16.1
2.93: -13.6
3.43: -10.2
3.93: -7.8
4.93: -4.9
5.93: -3.3
7.93: -1.8

chloromethane (CCl) and nitrogen (N#N), Cl···N:

3.15: -0.4
3.35: -0.9
3.55: -1.0
3.75: -0.9
3.95: -0.8
4.25: -0.6
4.55: -0.4
5.05: -0.3
5.55: -0.1
6.55: -0.1
7.55: 0.0
9.55: 0.0

dimethylamine (CNC) and acetamide (CC(N)=O), N···H:

1.60: -4.4
1.80: -8.8
2.00: -9.8
2.20: -9.3
2.40: -8.1
2.70: -6.2
3.00: -4.6
3.50: -2.6
4.00: -1.5
5.00: -0.6
6.00: -0.2
8.00: 0.0